Computed reaction enthalpies from bond strengths (isolated molecules, 298.15 K, bond dissociation enthalpies in kJ/mol, ±2 kJ/mol):

CC=CC(C)=O + CCl -> CC=CC(=O)CC + Cl; broken C-H in CC=CC(C)=O 402.6, C-Cl in CCl 349.7; formed C-C in CC=CC(=O)CC 352.2, H-Cl in Cl 431.1; ΔH 752.3 - 783.3 = -31.0 kJ/mol

CSCC=NCC(C)C + C -> CC=NCC(C)C + CSC; broken C-C in CSCC=NCC(C)C 348.8, C-H in C 438.0; formed C-C in CC=NCC(C)C 380.0, C-H in CSC 391.1; ΔH 786.8 - 771.1 = 15.7 kJ/mol